## Conformers (computed, isolated molecules, atoms numbered as in the SMILES, hydrogens last, from a machine-learned potential, ±0.004 eV)

### CC(=O)[C@@]1(NS(=O)(=O)[C@@H]2CCCC[C@H]2[Si](C)(C)C)CCCC[C@H]1F

| conformer | shape | relative energy (eV) |
| --- | --- | --- |
| 1 | C1-C2-C4-N5 142°; C2-C4-N5-S6 -59°; C4-N5-S6-O7 -129°; N5-S6-C9-C10 -169°; C13-C14-Si15-C16 176° | 0.000 |
| 2 | C1-C2-C4-N5 141°; C2-C4-N5-S6 -177°; C4-N5-S6-O7 -9°; N5-S6-C9-C10 -161°; C13-C14-Si15-C16 79° | 0.010 |
| 3 | C1-C2-C4-N5 134°; C2-C4-N5-S6 -66°; C4-N5-S6-O7 -107°; N5-S6-C9-C10 77°; C13-C14-Si15-C16 -43° | 0.100 |
| 4 | C1-C2-C4-N5 51°; C2-C4-N5-S6 49°; C4-N5-S6-O7 -20°; N5-S6-C9-C10 -125°; C13-C14-Si15-C16 -61° | 0.112 |
| 5 | C1-C2-C4-N5 -171°; C2-C4-N5-S6 174°; C4-N5-S6-O7 149°; N5-S6-C9-C10 -56°; C13-C14-Si15-C16 103° | 0.114 |

### CC(=O)C1(NS(=O)(=O)c2nncs2)CCCCC1

| conformer | shape | relative energy (eV) |
| --- | --- | --- |
| 1 | C1-C2-C4-N5 142°; C2-C4-N5-S6 -62°; C4-N5-S6-O7 149°; N5-S6-C9-N10 93°; C2 on C4 equatorial; N5 on C4 axial | 0.000 |
| 2 | C1-C2-C4-N5 -69°; C2-C4-N5-S6 -70°; C4-N5-S6-O7 -53°; N5-S6-C9-N10 56°; C2 on C4 equatorial; N5 on C4 axial | 0.002 |
| 3 | C1-C2-C4-N5 150°; C2-C4-N5-S6 -48°; C4-N5-S6-O7 -17°; N5-S6-C9-N10 50°; C2 on C4 equatorial; N5 on C4 axial | 0.015 |
| 4 | C1-C2-C4-N5 -74°; C2-C4-N5-S6 118°; C4-N5-S6-O7 -179°; N5-S6-C9-N10 31°; C2 on C4 axial; N5 on C4 equatorial | 0.022 |
| 5 | C1-C2-C4-N5 146°; C2-C4-N5-S6 -82°; C4-N5-S6-O7 168°; N5-S6-C9-N10 -70°; C2 on C4 axial; N5 on C4 equatorial | 0.022 |

### CC(=O)[C@@]1(Nc2nnco2)CC[C@@H]1N(C)c1ccc(Br)cc1

| conformer | shape | relative energy (eV) |
| --- | --- | --- |
| 1 | C1-C2-C4-N5 -2°; C2-C4-N5-C6 81°; C4-N5-C6-N7 -14°; C12-C13-N14-C15 55°; C13-N14-C16-C17 161° | 0.000 |
| 2 | C1-C2-C4-N5 -6°; C2-C4-N5-C6 84°; C4-N5-C6-N7 -17°; C12-C13-N14-C15 -178°; C13-N14-C16-C17 26° | 0.039 |
| 3 | C1-C2-C4-N5 4°; C2-C4-N5-C6 90°; C4-N5-C6-N7 149°; C12-C13-N14-C15 54°; C13-N14-C16-C17 -18° | 0.081 |
| 4 | C1-C2-C4-N5 11°; C2-C4-N5-C6 80°; C4-N5-C6-N7 -19°; C12-C13-N14-C15 -8°; C13-N14-C16-C17 -152° | 0.133 |

### CC(=O)[C@@]1(Nc2nnco2)CC[C@H]1N(C)c1ccc(Br)cc1

| conformer | shape | relative energy (eV) |
| --- | --- | --- |
| 1 | C1-C2-C4-N5 -172°; C2-C4-N5-C6 -175°; C4-N5-C6-N7 -4°; C12-C13-N14-C15 -62°; C13-N14-C16-C17 25° | 0.000 |
| 2 | C1-C2-C4-N5 -154°; C2-C4-N5-C6 65°; C4-N5-C6-N7 14°; C12-C13-N14-C15 179°; C13-N14-C16-C17 156° | 0.093 |
| 3 | C1-C2-C4-N5 -165°; C2-C4-N5-C6 71°; C4-N5-C6-N7 16°; C12-C13-N14-C15 -59°; C13-N14-C16-C17 24° | 0.118 |
| 4 | C1-C2-C4-N5 -166°; C2-C4-N5-C6 -158°; C4-N5-C6-N7 141°; C12-C13-N14-C15 176°; C13-N14-C16-C17 161°; hydrogen bond N5-H···O3 2.03 Å | 0.132 |